## Calculated proton affinities (gas phase, 298.15 K, from a machine-learned potential, ±0.02 eV)

### CN1CCN(S)CC1

ion formed	atom	proton affinity (eV)
C[NH+]1CCN(S)CC1	N	9.893
CN1CC[NH+](S)CC1	N	9.466
CN1CCN([SH2+])CC1	S	8.412

### CN1CCNCC1

ion formed	atom	proton affinity (eV)
C[NH+]1CCNCC1	N	9.998
CN1CC[NH2+]CC1	N	9.820

### CON1CCN(S)CC1

ion formed	atom	proton affinity (eV)
CO[NH+]1CCN(S)CC1	N	9.407
CON1CC[NH+](S)CC1	N	9.285
CON1CCN([SH2+])CC1	S	8.260

### CSN1CCN(C)CC1

ion formed	atom	proton affinity (eV)
CSN1CC[NH+](C)CC1	N	9.938
CS[NH+]1CCN(C)CC1	N	9.669
C[SH+]N1CCN(C)CC1	S	8.951